**Computed vibrations (gas phase, harmonic)**

C#C[C@@H]1C[C@@H](Oc2ccccn2)[C@@H](B(O)O)[C@H]1CCOC(N)=O, C15H19BN2O5

Vibrational wavenumbers, cm⁻¹: 12, 22, 30, 34, 48, 56, 65, 72, 108, 127, 133, 155, 173, 204, 219, 230, 260, 296, 310, 310, 339, 346, 389, 418, 428, 465, 483, 502, 516, 530, 534, 544, 585, 605, 632, 642, 646, 648, 664, 677, 702, 712, 749, 763, 791, 795, 798, 851, 881, 883, 900, 922, 949, 981, 1006, 1007, 1018, 1028, 1036, 1056, 1059, 1067, 1075, 1093, 1100, 1113, 1124, 1135, 1141, 1161, 1165, 1189, 1213, 1252, 1270, 1282, 1289, 1304, 1308, 1319, 1324, 1332, 1341, 1356, 1363, 1376, 1381, 1398, 1429, 1438, 1446, 1472, 1497, 1504, 1510, 1512, 1624, 1625, 1648, 1805, 2169, 3008, 3026, 3034, 3050, 3074, 3080, 3084, 3088, 3132, 3157, 3183, 3196, 3216, 3222, 3461, 3624, 3757, 3806, 3903
Zero-point energy: 212.4 kcal/mol
Entropy at 298.15 K (vibrations below 60 cm^-1 counted as 60): 655.5 J/(mol K)
Rotational constants (GHz): 0.428, 0.127, 0.115

C#C[C@@H]1C[C@@H](Oc2ccccn2)[C@H](B(O)O)[C@H]1CCOC(N)=O, C15H19BN2O5

Vibrational wavenumbers, cm⁻¹: 16, 28, 39, 50, 55, 62, 73, 94, 108, 125, 131, 146, 170, 191, 204, 223, 232, 252, 309, 336, 352, 368, 389, 420, 437, 463, 481, 494, 510, 527, 538, 551, 567, 609, 617, 635, 646, 654, 659, 680, 715, 750, 783, 794, 796, 833, 862, 871, 881, 896, 932, 942, 981, 986, 1009, 1011, 1014, 1021, 1034, 1042, 1063, 1068, 1083, 1095, 1114, 1124, 1133, 1144, 1148, 1163, 1165, 1206, 1223, 1249, 1257, 1282, 1287, 1298, 1315, 1320, 1328, 1336, 1345, 1351, 1367, 1386, 1395, 1400, 1413, 1444, 1447, 1475, 1485, 1496, 1517, 1524, 1618, 1626, 1657, 1808, 2172, 3010, 3023, 3027, 3044, 3059, 3070, 3078, 3088, 3129, 3134, 3182, 3197, 3221, 3225, 3461, 3497, 3618, 3748, 3848
Zero-point energy: 212.4 kcal/mol
Entropy at 298.15 K (vibrations below 60 cm^-1 counted as 60): 654.7 J/(mol K)
Rotational constants (GHz): 0.417, 0.118, 0.115

C#C[C@@H]1C[C@H](Oc2ccccn2)[C@@H](B(O)O)[C@H]1CCOC(N)=O, C15H19BN2O5

Vibrational wavenumbers, cm⁻¹: 15, 27, 32, 47, 54, 58, 75, 95, 109, 122, 144, 166, 181, 208, 217, 232, 242, 285, 310, 313, 348, 392, 412, 421, 448, 466, 479, 509, 520, 528, 538, 548, 569, 616, 634, 644, 644, 646, 657, 674, 695, 750, 779, 792, 794, 827, 848, 877, 883, 890, 920, 951, 980, 981, 1003, 1009, 1010, 1013, 1037, 1044, 1064, 1074, 1079, 1093, 1105, 1125, 1133, 1145, 1158, 1164, 1188, 1203, 1222, 1240, 1262, 1275, 1283, 1299, 1312, 1322, 1338, 1346, 1348, 1356, 1374, 1385, 1404, 1414, 1421, 1434, 1442, 1475, 1489, 1495, 1515, 1524, 1617, 1626, 1657, 1809, 2170, 3017, 3033, 3042, 3052, 3068, 3071, 3078, 3112, 3119, 3129, 3183, 3197, 3221, 3225, 3463, 3497, 3617, 3748, 3836
Zero-point energy: 212.7 kcal/mol
Entropy at 298.15 K (vibrations below 60 cm^-1 counted as 60): 647.6 J/(mol K)
Rotational constants (GHz): 0.276, 0.193, 0.156

CS(=O)(=O)[C@@H]1C=C(O)C1, C5H8O3S

Vibrational wavenumbers, cm⁻¹: 61, 86, 164, 196, 253, 296, 314, 367, 393, 441, 484, 512, 534, 676, 713, 777, 796, 923, 954, 966, 985, 1014, 1022, 1119, 1147, 1178, 1191, 1239, 1247, 1280, 1349, 1372, 1436, 1462, 1463, 1476, 1698, 3061, 3073, 3084, 3135, 3168, 3173, 3247, 3821
Zero-point energy: 82.0 kcal/mol
Entropy at 298.15 K (vibrations below 60 cm^-1 counted as 60): 395.0 J/(mol K)
Rotational constants (GHz): 3.195, 0.910, 0.865

NC(=O)[C@@H]1C[C@@H]1CF, C5H8FNO

Vibrational wavenumbers, cm⁻¹: 55, 78, 187, 221, 280, 341, 384, 426, 497, 561, 632, 743, 785, 836, 868, 944, 997, 1040, 1046, 1085, 1086, 1131, 1138, 1198, 1234, 1287, 1304, 1382, 1454, 1456, 1503, 1518, 1631, 1760, 3072, 3140, 3151, 3173, 3184, 3251, 3601, 3736
Zero-point energy: 82.1 kcal/mol
Entropy at 298.15 K (vibrations below 60 cm^-1 counted as 60): 372.4 J/(mol K)
Rotational constants (GHz): 2.717, 1.699, 1.363

CNc1nc2nnoc2c(F)c1NN, C6H7FN6O

Vibrational wavenumbers, cm⁻¹: 80, 102, 142, 148, 178, 198, 206, 252, 280, 290, 374, 379, 391, 408, 443, 494, 537, 575, 604, 642, 654, 719, 742, 783, 808, 813, 932, 967, 1016, 1067, 1111, 1144, 1157, 1192, 1239, 1300, 1318, 1349, 1390, 1449, 1476, 1490, 1492, 1510, 1518, 1564, 1581, 1636, 1668, 1686, 3033, 3114, 3153, 3458, 3530, 3580, 3586
Zero-point energy: 95.7 kcal/mol
Entropy at 298.15 K (vibrations below 60 cm^-1 counted as 60): 448.4 J/(mol K)
Rotational constants (GHz): 1.063, 0.604, 0.392